# Computed geometry (gas phase, Å, at the energy minimum)

32
C14H11N5O2
H -1.16 -1.71 4.95
C 1.81 3.67 -2.64
N -1.04 -1.07 0.32
N 0.94 3.70 -1.60
N -3.98 -1.66 3.10
C 2.01 1.28 -2.55
N -3.21 -1.60 0.85
H 0.98 -2.07 -0.91
N -2.75 -1.40 3.54
O -0.31 -1.78 4.52
H 2.55 -2.07 -2.82
O -0.13 0.81 1.22
C 2.15 -1.13 -2.45
C -0.16 0.00 0.32
C 1.12 1.29 -1.46
C 2.53 0.05 -3.03
C -0.40 -1.03 3.33
H -0.07 2.60 -0.20
H -1.30 -1.44 -0.58
C 0.74 0.04 -0.87
H 2.06 4.63 -3.07
H -5.13 -2.05 1.46
C 0.62 2.55 -1.03
H 3.22 0.06 -3.86
C 2.36 2.52 -3.14
C -1.75 -1.21 2.69
C 1.25 -1.13 -1.37
H 3.04 2.55 -3.97
H 0.38 -1.38 2.66
C -2.01 -1.27 1.30
C -4.14 -1.78 1.79
H -0.22 0.03 3.50

Structure: O=C(Nc1ncnnc1CO)c1cccc2ccncc12